Enthalpies of isomers, calculated (isolated molecules, 298.15 K)

**C12H17F3O (±0.3 kcal/mol)**

| isomer | ΔH relative to the lowest isomer listed (kcal/mol) |
| --- | --- |
| C=C[C@H](C[C@H](C=C)C1CCC1)OC(F)(F)F | 0.0 |
| C=C[C@@H](C[C@H](C=C)C1CCC1)OC(F)(F)F | 0.4 |

**C7H11BO3 (±0.2 kcal/mol)**

| isomer | ΔH relative to the lowest isomer listed (kcal/mol) |
| --- | --- |
| C=C/C=C/O[C@@H](C=C)B(O)O | 0.0 |
| C=C/C=C\O[C@@H](C=C)B(O)O | 0.1 |

**C7H9FN2O (±0.5 kcal/mol)**

| isomer | ΔH relative to the lowest isomer listed (kcal/mol) |
| --- | --- |
| CCOc1nccnc1CF | 0.0 |
| C[C@@H]1Cc2nonc2C[C@@H]1F | 29.8 |

**C13H14N2O2 (±0.3 kcal/mol)**

| isomer | ΔH relative to the lowest isomer listed (kcal/mol) |
| --- | --- |
| CO/C(Cc1ccco1)=N/Cc1ccncc1 | 0.0 |
| CO/C(Cc1ccco1)=N\Cc1ccncc1 | 4.4 |

**C16H27NO4S (±0.3 kcal/mol)**

| isomer | ΔH relative to the lowest isomer listed (kcal/mol) |
| --- | --- |
| COC(=O)[C@@H]1N[C@@H]2[C@H](COC3CCCC3)CCCS[C@@H]2CO1 | 0.0 |
| COC(=O)[C@@H]1N[C@@H]2[C@@H](COC3CCCC3)CCCS[C@@H]2CO1 | 0.6 |
| COC(=O)[C@@H]1N[C@@H]2[C@@H](COC3CCCC3)CCCS[C@H]2CO1 | 0.7 |
| COC(=O)[C@@H]1N[C@@H]2[C@H](COC3CCCC3)CCCS[C@H]2CO1 | 2.7 |

**C3H8N2O (±0.16 kcal/mol)**

| isomer | ΔH relative to the lowest isomer listed (kcal/mol) |
| --- | --- |
| C/N=N/COC | 0.0 |
| C/N=N\COC | 8.1 |

**C7H12O3Si (±0.5 kcal/mol)**

| isomer | ΔH relative to the lowest isomer listed (kcal/mol) |
| --- | --- |
| CC(=O)CCOC(=O)/C=C\[SiH3] | 0.0 |
| CC(=O)CC(=O)/C=C/[C@@H](O)[SiH3] | 14.4 |
| CC(=O)C[C@@H](O)/C=C/C(=O)[SiH3] | 16.2 |

**C13H20N2O (±0.3 kcal/mol)**

| isomer | ΔH relative to the lowest isomer listed (kcal/mol) |
| --- | --- |
| C=C[C@@]1(NC)CC[C@@H]2CCO[C@]2(C#N)CC1 | 0.0 |
| C=C[C@@]1(NC)CC[C@H]2CCO[C@@]2(C#N)CC1 | 1.5 |
| C=C[C@@]1(NC)CC[C@H]2CCO[C@]2(C#N)CC1 | 1.8 |
| C=C[C@@]1(NC)CC[C@@H]2CCO[C@@]2(C#N)CC1 | 2.9 |